Calculated conformers of CP(C)[C@@H]1CCC=C[C@H]1C=O (gas phase, atoms numbered as in the SMILES, hydrogens last, ±0.1 kcal/mol)

{"conformer": "1", "shape": "C1-P2-C4-C5 -66°; C8-C9-C10-O11 130°", "relative_energy_kcal_per_mol": 0.00}
{"conformer": "2", "shape": "C1-P2-C4-C5 -172°; C8-C9-C10-O11 -100°", "relative_energy_kcal_per_mol": 0.41}
{"conformer": "3", "shape": "C1-P2-C4-C5 -164°; C8-C9-C10-O11 132°", "relative_energy_kcal_per_mol": 0.68}
{"conformer": "4", "shape": "C1-P2-C4-C5 43°; C8-C9-C10-O11 -85°", "relative_energy_kcal_per_mol": 0.87}
{"conformer": "5", "shape": "C1-P2-C4-C5 -165°; C8-C9-C10-O11 -107°", "relative_energy_kcal_per_mol": 0.88}